Geometry, computed (isolated molecules, Å, at the energy minimum)

**OC[C@H](Cc1cccs1)C1CC1, C10H14OS**

26
C10H14OS
H -0.5522 -1.0100 -0.8256
H -3.3234 -1.7086 1.5655
S -0.1464 1.6242 -2.3834
H 1.3282 -2.0750 0.3069
C -1.5312 -2.8446 0.8819
C -0.5559 0.8354 0.2799
C -2.5654 -1.7515 0.7986
H -0.2972 1.1730 1.2835
C 0.2276 1.6476 -0.7011
H 1.3294 2.9735 -3.7840
H -1.5888 -3.5362 1.7081
H 2.5049 -0.7040 1.7809
C 1.8514 3.0273 -1.6472
C 1.1831 -0.9933 0.3777
C -1.1494 -1.4223 1.1687
C 1.1552 2.6720 -2.7655
H -1.6261 1.0035 0.1456
H -2.8996 -1.4607 -0.1875
C 1.3193 2.4364 -0.4661
H 2.7061 3.6855 -1.6647
H 1.7243 2.5796 0.5246
H -1.1878 -3.2749 -0.0482
O 1.5726 -0.5198 1.6639
C -0.2879 -0.6740 0.1838
H 1.7743 -0.5062 -0.4024
H -0.9652 -1.1772 2.2061

Rotational constants (GHz): 1.574, 0.472, 0.402

**OC[C@H](Cc1ccncc1)C1CC1, C11H15NO**

28
C11H15NO
H 0.6087 0.3246 -2.2670
H 1.1527 -3.1339 -0.9367
C 1.2247 -0.9244 -0.6679
H 0.6552 -2.1764 -2.4036
H 0.8739 3.4649 -0.8289
C 2.4627 -1.3894 -1.3797
H 2.1744 1.5662 -0.8789
H 3.2737 -1.7874 -0.7898
C 1.1932 -2.1946 -1.4665
H 2.7652 -0.8406 -2.2600
H -1.5026 1.0749 -1.3706
H -1.8078 -1.9212 3.1777
H 1.2258 -1.0419 0.4085
C -1.6022 1.3488 1.2756
C -1.3717 0.1786 0.5552
C -1.8886 1.2698 2.6327
H -1.5574 2.3093 0.7798
H -2.0714 2.1715 3.2035
C -1.0261 0.2130 -0.9056
O 0.4325 2.6735 -1.1392
N -1.9595 0.1234 3.3150
C 1.1158 1.5431 -0.6080
H -1.2934 -1.9647 0.7581
C -1.7434 -0.9958 2.6193
C 0.4874 0.2864 -1.1797
C -1.4531 -1.0198 1.2609
H 1.0426 1.5286 0.4842
H -1.4114 -0.6866 -1.3884

Rotational constants (GHz): 1.186, 0.569, 0.434

**OC[C@H](Cl)Cc1cccs1, C7H9ClOS**

19
C7H9ClOS
H -1.0818 1.9041 -2.1286
O -2.4597 1.0779 -0.8131
C -0.4839 -0.0908 -1.6281
C 1.6964 -0.6670 0.7855
H -2.9717 0.7080 -1.5380
H -1.5234 -1.2876 -0.1923
H 0.5324 0.0860 -1.9754
H 1.1858 0.7876 3.7684
C -1.1342 1.2330 -1.2686
H 2.3453 -1.0806 0.0268
H 3.1948 -0.0360 2.2914
C -0.4923 -1.1128 -0.4956
Cl -1.3664 -0.7884 -3.0369
H -0.5762 1.6797 -0.4464
C 0.3323 -0.6477 0.6654
H -0.0937 -2.0545 -0.8713
C 2.1562 -0.1056 2.0076
C 1.1294 0.3309 2.7952
S -0.3892 0.0639 2.0538

Rotational constants (GHz): 2.105, 0.549, 0.479